Bonds broken and formed (computed, gas phase, 298.15 K, bond dissociation enthalpies in kJ/mol, machine-learned potential, ±3 kJ/mol):

Sc1cccc(CCc2ccccc2)c1 + O → Oc1cccc(S)c1 + CCc1ccccc1; broken C-C in Sc1cccc(CCc2ccccc2)c1 438, O-H in O 496; formed C-O in Oc1cccc(S)c1 466, C-H in CCc1ccccc1 426; ΔH 934 - 892 = 42 kJ/mol